# Computed heats of reaction (isolated molecules, 298.15 K, ±3 kJ/mol)

reaction: type; reaction enthalpy (kJ/mol)
- COC(=O)C1CCCCC1Cc1ccccc1 + O[N+](=O)[O-] = COC(=O)C1CCCCC1Cc1ccc([N+](=O)[O-])cc1 + O: nitration of the aromatic ring with nitric acid; -131.6
- COC(=O)C1CCCCC1Cc1ccccc1 + O[N+](=O)[O-] = COC(=O)C1CCCCC1Cc1ccccc1[N+](=O)[O-] + O: nitration of the aromatic ring with nitric acid; -119.0
- COC(=O)C1CCCCC1F + C = CC1CCCCC1F + COC=O: exchange of groups with methane; 34.3
- COC(=O)C1CCCCC1F + O = CO + O=C(O)C1CCCCC1F: hydrolysis of the C(=O)-O bond; 21.9
- COC(=O)C1CCCCC1N + O = CO + NC1CCCCC1C(=O)O: hydrolysis of the C(=O)-O bond; 19.6
- COC(=O)C1CCCCC1N + C = CC1CCCCC1N + COC=O: exchange of groups with methane; 43.9